Computed geometry and vibrations (isolated molecules, Å, at the energy minimum):

**CSc1nc(N)c2c(n1)C[C@@H]([N+](=O)[O-])[C@H]2C(=O)Nc1ccco1, C13H13N5O4S**

Vibrational wavenumbers, cm⁻¹: 21, 37, 46, 51, 65, 84, 97, 104, 134, 143, 166, 177, 191, 211, 233, 248, 262, 304, 312, 346, 366, 372, 436, 475, 516, 531, 556, 566, 575, 594, 608, 623, 624, 640, 661, 694, 710, 732, 746, 758, 770, 790, 816, 836, 861, 878, 883, 899, 936, 958, 979, 983, 991, 1010, 1022, 1035, 1067, 1094, 1101, 1147, 1175, 1180, 1198, 1240, 1250, 1260, 1272, 1293, 1297, 1328, 1344, 1352, 1365, 1368, 1405, 1416, 1440, 1467, 1477, 1486, 1493, 1562, 1601, 1603, 1616, 1631, 1654, 1671, 1715, 3060, 3074, 3085, 3122, 3138, 3156, 3164, 3266, 3302, 3310, 3518, 3551, 3680
Zero-point energy: 168.2 kcal/mol
Entropy at 298.15 K (vibrations below 60 cm^-1 counted as 60): 621.7 J/(mol K)
Rotational constants (GHz): 0.362, 0.147, 0.127

36
CSc1nc(N)c2c(n1)C[C@@H]([N+](=O)[O-])[C@H]2C(=O)Nc1ccco1
H -5.9354 -0.5030 1.1429
O -1.2865 -3.5511 -0.0545
C 0.6675 -2.3837 -0.6270
C -3.7634 0.9164 -0.9059
H 4.9862 3.5648 2.8931
C 1.7956 1.1486 -0.4546
H 0.0933 -2.1851 1.4689
H 1.5207 -2.8074 -1.1494
C -3.1671 -0.1688 -0.3538
O -1.0875 0.6608 -2.0060
C -5.0798 0.9431 -0.3316
N 2.4060 -0.3588 1.7995
N -0.4388 -3.3515 -0.9186
C 1.3125 -0.1599 -0.3283
O -3.9882 -0.8149 0.5045
C -5.1652 -0.1143 0.5051
N 1.5172 1.9240 -1.5266
H -1.7961 -1.6220 0.0636
H 4.8216 3.0356 1.2015
S 3.9109 1.4923 2.8058
C -0.9445 -0.3158 -1.2838
N -1.9165 -0.7646 -0.4570
H 1.7918 2.8871 -1.4486
C 1.6354 -0.8381 0.8306
H 3.4244 3.7247 2.0541
N 2.5955 1.6515 0.4982
C 4.3185 3.1186 2.1595
C 0.9928 -2.1975 0.8532
H 1.6539 -2.9699 1.2379
C 2.8586 0.8802 1.5503
H 0.6716 1.7138 -2.0384
O -0.4325 -3.8658 -2.0214
H 0.7757 -0.9612 -2.2761
H -3.3255 1.5857 -1.6192
C 0.4321 -0.9764 -1.2422
H -5.8548 1.6625 -0.5257

**COCC(C)(C)n1ncnc1Sc1nncs1, C9H13N5OS2**

Vibrational wavenumbers, cm⁻¹: 35, 36, 42, 62, 74, 135, 147, 173, 186, 210, 227, 235, 255, 284, 296, 306, 341, 351, 379, 398, 447, 481, 531, 548, 566, 621, 625, 647, 695, 727, 770, 829, 879, 899, 910, 944, 961, 984, 991, 1028, 1032, 1058, 1084, 1098, 1156, 1181, 1189, 1214, 1232, 1236, 1252, 1255, 1300, 1313, 1321, 1368, 1401, 1411, 1413, 1424, 1435, 1447, 1481, 1488, 1492, 1499, 1505, 1510, 1516, 1519, 1536, 2989, 3005, 3045, 3048, 3058, 3072, 3126, 3135, 3141, 3142, 3164, 3239, 3271
Zero-point energy: 144.5 kcal/mol
Entropy at 298.15 K (vibrations below 60 cm^-1 counted as 60): 548.2 J/(mol K)
Rotational constants (GHz): 0.622, 0.353, 0.299

30
COCC(C)(C)n1ncnc1Sc1nncs1
N 2.7567 1.1681 -0.6004
H -2.7325 1.0219 -1.4364
H 1.1365 -1.4178 2.2458
C 0.0656 2.4166 0.9885
H 3.5252 0.3837 -2.4392
H -1.7659 4.6802 -0.7875
H 0.2552 -2.8980 1.8593
C 2.8649 0.2649 -1.5987
N -1.0410 2.6575 1.6307
C 0.9774 -2.1752 1.4807
N 2.0945 -0.8021 -1.4712
C 0.4520 -1.5623 0.1873
H -3.2835 -0.4155 -0.5458
O -1.2387 -0.1077 -0.6764
H -0.1230 -2.2188 -1.7914
C -2.5543 0.3998 -0.5641
C 1.8481 0.6123 0.1884
H -2.6692 1.0011 0.3410
S 1.2792 1.3508 1.6703
N 1.4348 -0.5741 -0.3185
H 1.9158 -2.6935 1.2909
H -0.8506 -0.2477 1.3433
C -1.2814 3.9773 -0.1289
H 1.2032 -3.1460 -1.0865
H -1.6280 -1.6653 0.6231
C -0.8883 -0.8740 0.4470
N -1.8265 3.5753 0.9810
S 0.2538 3.2978 -0.4831
C 0.2662 -2.6419 -0.8700
H -0.4464 -3.3674 -0.4791

**CC(C)c1cc2cccc(C3CC3)c2[nH]1, C14H17N**

Vibrational wavenumbers, cm⁻¹: 33, 42, 86, 109, 115, 183, 217, 234, 240, 273, 292, 310, 357, 378, 429, 444, 477, 516, 566, 592, 613, 626, 690, 718, 758, 777, 800, 818, 828, 861, 899, 903, 910, 933, 935, 972, 977, 993, 1024, 1051, 1069, 1084, 1098, 1109, 1135, 1141, 1158, 1181, 1205, 1206, 1221, 1224, 1272, 1303, 1337, 1343, 1355, 1395, 1403, 1415, 1422, 1442, 1471, 1475, 1493, 1499, 1509, 1512, 1516, 1539, 1602, 1643, 1660, 3005, 3033, 3039, 3112, 3112, 3116, 3124, 3133, 3140, 3152, 3176, 3186, 3200, 3229, 3245, 3254, 3675
Zero-point energy: 173.5 kcal/mol
Entropy at 298.15 K (vibrations below 60 cm^-1 counted as 60): 486.9 J/(mol K)
Rotational constants (GHz): 1.000, 0.408, 0.307

32
CC(C)c1cc2cccc(C3CC3)c2[nH]1
H 2.2452 -1.3284 2.0171
H 0.8629 3.9271 -2.2009
H -0.5759 1.7771 -3.8963
H 0.8034 0.6905 -4.0845
C 0.3324 -0.4862 2.7625
H 0.8108 -2.4103 3.7422
H 0.5372 3.2435 -0.6073
H -1.2296 -0.3769 -2.8408
C -0.8401 -0.2688 -1.8436
C -0.4744 -1.0940 1.6721
C 0.9569 -1.3438 3.8208
H 1.8368 1.6578 -2.0365
H -1.4037 -2.6182 2.8365
H -2.6221 -2.5665 -1.2796
C 0.0770 0.6657 -1.4414
H -0.0037 0.4914 3.0885
H 0.9940 -0.9589 4.8279
C 0.3323 3.1354 -1.6719
C -2.0271 -2.1560 -0.4753
N 0.3217 0.4918 -0.0922
C 1.8295 -0.6916 2.7840
H 1.0239 2.4379 -4.2269
C -1.1751 -1.0662 -0.6986
C 0.7582 1.7626 -2.1973
H -2.7409 -3.5402 0.9872
C -0.4219 -0.5625 0.3800
H 1.0010 0.9971 0.4451
H 2.4566 0.1309 3.0942
C -1.3251 -2.1743 1.8531
C 0.4881 1.6555 -3.6914
H -0.7380 3.2768 -1.8225
C -2.0902 -2.6985 0.7959

**COCc1ccc(C2CCC2)cc1, C12H16O**

Vibrational wavenumbers, cm⁻¹: 26, 40, 71, 102, 112, 155, 215, 228, 277, 302, 372, 394, 414, 482, 527, 555, 635, 650, 726, 749, 788, 820, 848, 856, 894, 926, 938, 946, 955, 969, 990, 1021, 1024, 1040, 1043, 1112, 1141, 1146, 1186, 1198, 1205, 1219, 1231, 1240, 1252, 1254, 1261, 1272, 1286, 1301, 1321, 1344, 1387, 1398, 1453, 1478, 1484, 1492, 1497, 1501, 1517, 1518, 1554, 1623, 1664, 2994, 2999, 3053, 3061, 3061, 3064, 3070, 3087, 3116, 3121, 3135, 3141, 3163, 3169, 3180, 3189
Zero-point energy: 159.0 kcal/mol
Entropy at 298.15 K (vibrations below 60 cm^-1 counted as 60): 463.8 J/(mol K)
Rotational constants (GHz): 2.282, 0.345, 0.333

29
COCc1ccc(C2CCC2)cc1
C 1.2005 -0.4479 -1.9832
C -0.0160 -1.4002 1.4873
H -3.4104 -0.8423 3.3461
C -0.3802 -0.1716 2.0233
H -0.1899 0.4259 4.0748
C -3.1904 0.1260 2.8853
C 0.4281 0.1820 -3.1710
H 3.4034 -0.0091 -2.3023
C 1.7869 0.5601 -3.7983
H -0.1170 1.0683 -2.8472
C 0.2710 0.8814 -0.0522
H 0.3728 1.7821 -0.6444
H 1.4207 -1.4918 -2.2135
H -3.0143 -0.0254 1.8175
C 0.4978 -1.4876 0.1952
O -2.0841 0.7385 3.5128
C -0.2323 0.9720 1.2363
H -4.0406 0.7883 3.0198
H -0.5267 1.9315 1.6406
H 2.3918 1.3806 -1.8624
H 2.1457 -0.2231 -4.4641
C 0.6491 -0.3516 -0.5952
C 2.4120 0.4292 -2.3932
H -0.2431 -0.4642 -3.7325
H -0.1372 -2.2986 2.0798
H -1.1169 -1.0606 3.8249
H 1.8652 1.5196 -4.3032
C -0.9201 -0.0579 3.4265
H 0.7742 -2.4538 -0.2078

**F[C@@H](Br)C[SiH3], C2H6BrFSi**

Vibrational wavenumbers, cm⁻¹: 72, 142, 148, 295, 324, 417, 530, 606, 640, 775, 861, 944, 960, 970, 1047, 1087, 1155, 1229, 1295, 1384, 1456, 2252, 2262, 2284, 3040, 3099, 3126
Zero-point energy: 46.3 kcal/mol
Entropy at 298.15 K (vibrations below 60 cm^-1 counted as 60): 356.5 J/(mol K)
Rotational constants (GHz): 3.176, 1.550, 1.089

11
F[C@@H](Br)C[SiH3]
Br 1.6474 -0.8800 1.6219
H 1.1226 0.4616 -1.0440
C 0.2039 -0.0068 -0.6886
C 0.5512 -1.2626 0.0564
F 1.2513 -2.1219 -0.7420
H -0.3140 -1.7938 0.4426
H -1.8275 0.5092 1.0844
H -0.3731 -0.3058 -1.5680
H 0.0367 2.0310 1.1987
H -1.4873 2.1329 -0.6587
Si -0.8113 1.2362 0.2973

**[N-]=[N+]=NCCc1ccc([N+](=O)[O-])cc1, C8H8N4O2**

Vibrational wavenumbers, cm⁻¹: 25, 42, 60, 69, 91, 164, 218, 268, 299, 352, 374, 418, 434, 529, 538, 562, 627, 641, 655, 707, 765, 782, 851, 854, 868, 873, 956, 985, 996, 1008, 1036, 1058, 1123, 1134, 1198, 1208, 1233, 1246, 1324, 1332, 1345, 1368, 1384, 1388, 1449, 1487, 1500, 1536, 1586, 1651, 1656, 2175, 3041, 3051, 3106, 3125, 3180, 3191, 3235, 3236
Zero-point energy: 102.3 kcal/mol
Entropy at 298.15 K (vibrations below 60 cm^-1 counted as 60): 465.7 J/(mol K)
Rotational constants (GHz): 1.435, 0.404, 0.369

22
[N-]=[N+]=NCCc1ccc([N+](=O)[O-])cc1
H -0.6934 1.5323 1.6149
C 1.9515 -0.4273 0.9229
H -2.8703 0.3351 0.1800
N 3.0862 -1.0747 1.5924
C -0.1871 0.7911 -0.3370
H -1.1926 1.5517 -2.0632
H 1.2338 0.4337 2.7421
O 3.1903 -0.9248 2.8009
H -1.6300 2.3558 -0.5571
C -2.6206 0.4882 -0.8721
H 0.5804 -0.0958 -2.1324
N -1.9634 -1.6959 -0.8266
C 1.0721 0.3300 1.6810
C 0.7224 0.0262 -1.0673
C 0.0025 0.9365 1.0388
O 3.8571 -1.7228 0.9007
N -1.5584 -2.5950 -0.2657
C 1.7986 -0.5910 -0.4440
C -1.3928 1.3892 -1.0046
H 2.5081 -1.1893 -0.9931
N -2.4219 -0.8058 -1.5482
H -3.4723 0.9528 -1.3622